Proton affinities (computed, gas phase, 298.15 K, ±0.02 eV):

CC(=O)NCC(=O)CN(C)C:

ion formed               atom  proton affinity (eV)
CC(=O)NCC(=O)C[NH+](C)C  N     10.222

C#CC(F)CS(C)=O:

ion formed          atom  proton affinity (eV)
C#CC(F)CS(C)=[OH+]  O     9.144

COC(C)c1c[nH]cn1:

ion formed            atom  proton affinity (eV)
COC(C)c1c[nH]c[nH+]1  N     10.072

COC(=O)O:

ion formed     atom  proton affinity (eV)
COC(O)=[OH+]   O     8.289
C[OH+]C(=O)O   O     7.302
COC(=O)[OH2+]  O     7.168